Distorted molecules, computed positions (Å) and forces (meV/Å, ±9). Atoms in the order of the SMILES, hydrogens last

C=CC(=N)CC(=O)O

Energy above the relaxed shape: 932 meV

Positions:
C1 -0.407 -2.374 0.172
C2 0.659 -1.595 -0.147
C3 0.615 -0.058 -0.162
N4 1.650 0.637 -0.384
C5 -0.736 0.560 0.141
C6 -0.936 2.062 0.107
O7 -2.043 2.539 0.376
O8 0.137 2.857 -0.048
H9 -0.138 -3.341 0.099
H10 -1.330 -2.078 0.342
H11 1.595 -1.967 -0.270
H12 2.438 0.151 -0.515
H13 -1.081 0.270 1.137
H14 -1.508 0.177 -0.610
H15 0.892 2.247 -0.279

Forces:
C1 5286 1768 -1560
C2 -3773 3058 1183
C3 -699 -1999 273
N4 -3664 3082 641
C5 -854 -297 -1414
C6 -1450 1942 1366
O7 2114 -1110 -841
O8 -115 -1153 -484
H9 46 -3405 202
H10 -4025 1412 787
H11 2519 -1365 -559
H12 3656 -2433 -734
H13 73 -201 -177
H14 1001 206 1077
H15 -114 494 239

C=C(/C=C/CCO)C(C)=O

Energy above the relaxed shape: 6242 meV

Positions:
C1 0.693 -1.150 2.353
C2 -0.102 -0.640 1.273
C3 0.605 0.182 0.331
C4 0.262 0.980 -0.740
C5 1.063 1.981 -1.532
C6 1.030 1.270 -2.988
O7 1.515 -0.210 -2.997
C8 -1.518 -0.837 1.176
C9 -2.085 -1.610 2.366
O10 -2.290 -0.610 0.202
H11 1.832 -1.012 2.422
H12 0.100 -1.882 3.073
H13 1.729 0.288 0.424
H14 -0.878 1.000 -0.732
H15 0.669 2.762 -1.591
H16 2.138 1.868 -1.083
H17 -0.058 1.082 -3.231
H18 1.558 1.895 -3.738
H19 1.162 -0.598 -2.458
H20 -3.234 -1.525 2.094
H21 -2.033 -1.001 3.211
H22 -1.995 -2.540 2.459

Forces:
C1 -2306 -993 -764
C2 3633 416 1388
C3 3597 2297 -2584
C4 -3787 -315 3103
C5 7569 -16024 366
C6 -874 -1925 899
O7 11413 15226 -17123
C8 -2832 -2359 -993
C9 -5542 8006 -3134
O10 2584 239 2075
H11 -2147 -202 -195
H12 1856 1798 -1290
H13 -1037 -762 704
H14 1286 337 -1161
H15 -5585 12239 -620
H16 -1775 1015 -1097
H17 1135 1001 -70
H18 -190 -1089 322
H19 -11328 -11678 16991
H20 1910 -215 644
H21 571 401 1726
H22 1846 -7415 814

CC#CCC(=O)O[C@@H](C)C[S@](C)=O

Energy above the relaxed shape: 447 meV

Positions:
C1 0.772 1.182 3.484
C2 1.205 1.690 2.191
C3 1.511 2.062 1.114
C4 1.706 2.418 -0.321
C5 0.572 1.875 -1.118
O6 -0.299 2.542 -1.626
O7 0.568 0.539 -1.208
C8 -0.594 -0.084 -1.571
C9 -0.713 -0.148 -3.125
C10 -0.631 -1.471 -0.934
S11 -0.462 -1.340 0.840
C12 -0.886 -3.065 1.119
O13 -1.587 -0.514 1.293
H14 0.688 2.033 4.220
H15 1.464 0.487 3.851
H16 -0.233 0.728 3.389
H17 1.829 3.491 -0.483
H18 2.639 1.916 -0.646
H19 -1.439 0.475 -1.193
H20 -1.561 -0.652 -3.434
H21 0.200 -0.663 -3.499
H22 -0.708 0.841 -3.523
H23 -1.553 -1.943 -1.198
H24 0.180 -2.034 -1.345
H25 -0.123 -3.718 0.663
H26 -1.853 -3.279 0.764
H27 -0.854 -3.201 2.201

Forces:
C1 -1455 1786 246
C2 -781 -873 2315
C3 553 1182 -3350
C4 1353 -617 926
C5 -1419 570 -814
O6 392 45 299
O7 2361 316 1155
C8 -2211 -797 -1660
C9 2681 -21 1527
C10 483 1194 -689
S11 567 -644 -222
C12 1534 -44 883
O13 -629 393 364
H14 103 -892 -684
H15 858 -1049 618
H16 567 142 21
H17 -281 -222 55
H18 -423 285 15
H19 -242 284 164
H20 -1711 -1069 -558
H21 -639 193 100
H22 -88 683 -176
H23 -698 -312 36
H24 662 -600 -26
H25 -308 318 96
H26 -1198 -182 -558
H27 -31 -66 -81